Bond strengths (calculated, isolated molecules, 298.15 K, ±0.02 eV):

CC(C)OC(=O)CC(N)=O

bond: radicals formed; bond dissociation enthalpy (eV)
C-C: methyl radical, [CH3] + C[CH]OC(=O)CC(N)=O; 3.911
C-O: isopropyl radical, C[CH]C + NC(=O)CC([O])=O; 4.052
C-O: CC(C)[O] + NC(=O)C[C]=O; 4.465
C-C: CC(C)O[C]=O + [CH2]C(N)=O; 3.918
C-C: [CH2]C(=O)OC(C)C + N[C]=O; 3.662
C-N: CC(C)OC(=O)C[C]=O + amino radical, [NH2]; 4.408
C-H: [CH2]C(C)OC(=O)CC(N)=O + hydrogen atom, [H]; 4.464
C-H: C[C](C)OC(=O)CC(N)=O + hydrogen atom, [H]; 4.319
C-H: CC(C)OC(=O)[CH]C(N)=O + hydrogen atom, [H]; 4.029
N-H: CC(C)OC(=O)CC([NH])=O + hydrogen atom, [H]; 4.969

CC(C)OC(=O)CC1CC1

C-C: methyl radical, [CH3] + C[CH]OC(=O)CC1CC1; 3.879
C-O: isopropyl radical, C[CH]C + [O]C(=O)CC1CC1; 3.917
C-O: CC(C)[O] + O=[C]CC1CC1; 4.381
C-C: CC(C)O[C]=O + [CH2]C1CC1; 3.882
C-C: [CH2]C(=O)OC(C)C + [CH]1CC1; 4.097
C-H: [CH2]C(C)OC(=O)CC1CC1 + hydrogen atom, [H]; 4.452
C-H: C[C](C)OC(=O)CC1CC1 + hydrogen atom, [H]; 4.296
C-H: CC(C)OC(=O)[CH]C1CC1 + hydrogen atom, [H]; 3.917
C-H: CC(C)OC(=O)C[C]1CC1 + hydrogen atom, [H]; 4.612
C-H: CC(C)OC(=O)CC1[CH]C1 + hydrogen atom, [H]; 4.712

CC(C)OC(=O)CC1CCC1

C-C: methyl radical, [CH3] + C[CH]OC(=O)CC1CCC1; 3.886
C-O: isopropyl radical, C[CH]C + [O]C(=O)CC1CCC1; 3.931
C-O: CC(C)[O] + O=[C]CC1CCC1; 4.393
C-C: CC(C)O[C]=O + [CH2]C1CCC1; 3.999
C-C: [CH2]C(=O)OC(C)C + [CH]1CCC1; 3.779
C-H: [CH2]C(C)OC(=O)CC1CCC1 + hydrogen atom, [H]; 4.462
C-H: C[C](C)OC(=O)CC1CCC1 + hydrogen atom, [H]; 4.304
C-H: CC(C)OC(=O)[CH]C1CCC1 + hydrogen atom, [H]; 4.046
C-H: CC(C)OC(=O)C[C]1CCC1 + hydrogen atom, [H]; 4.272
C-H: CC(C)OC(=O)CC1[CH]CC1 + hydrogen atom, [H]; 4.354
C-H: CC(C)OC(=O)CC1C[CH]C1 + hydrogen atom, [H]; 4.338

CC(C)OC(=O)CC=O

C-C: methyl radical, [CH3] + C[CH]OC(=O)CC=O; 3.910
C-O: isopropyl radical, C[CH]C + [O]C(=O)CC=O; 4.020
C-O: CC(C)[O] + O=[C]CC=O; 4.419
C-C: CC(C)O[C]=O + [CH2]C=O; 3.641
C-C: [CH2]C(=O)OC(C)C + formyl radical, [CH]=O; 3.382
C-H: [CH2]C(C)OC(=O)CC=O + hydrogen atom, [H]; 4.460
C-H: C[C](C)OC(=O)CC=O + hydrogen atom, [H]; 4.317
C-H: CC(C)OC(=O)[CH]C=O + hydrogen atom, [H]; 3.932
C-H: CC(C)OC(=O)C[C]=O + hydrogen atom, [H]; 3.886

CC(C)OC(=O)CCC#N

C-C: methyl radical, [CH3] + C[CH]OC(=O)CCC#N; 3.907
C-O: isopropyl radical, C[CH]C + N#CCCC([O])=O; 4.042
C-O: CC(C)[O] + N#CCC[C]=O; 4.452
C-C: CC(C)O[C]=O + [CH2]CC#N; 4.070
C-C: [CH2]C(=O)OC(C)C + [CH2]C#N; 3.453
C-C: [CH2]CC(=O)OC(C)C + [C]#N; 5.236
C-H: [CH2]C(C)OC(=O)CCC#N + hydrogen atom, [H]; 4.463
C-H: C[C](C)OC(=O)CCC#N + hydrogen atom, [H]; 4.315
C-H: CC(C)OC(=O)[CH]CC#N + hydrogen atom, [H]; 4.173
C-H: CC(C)OC(=O)C[CH]C#N + hydrogen atom, [H]; 4.050

CC(C)OC(=O)CCC(=O)O

C-C: methyl radical, [CH3] + C[CH]OC(=O)CCC(=O)O; 3.905
C-O: isopropyl radical, C[CH]C + [O]C(=O)CCC(=O)O; 4.001
C-O: CC(C)[O] + O=[C]CCC(=O)O; 4.456
C-C: CC(C)O[C]=O + [CH2]CC(=O)O; 4.080
C-C: [CH2]C(=O)OC(C)C + [CH2]C(=O)O; 3.636
C-C: [CH2]CC(=O)OC(C)C + O=[C]O; 4.084
C-O: CC(C)OC(=O)CC[C]=O + hydroxyl radical, [OH]; 4.778
C-H: [CH2]C(C)OC(=O)CCC(=O)O + hydrogen atom, [H]; 4.469
C-H: C[C](C)OC(=O)CCC(=O)O + hydrogen atom, [H]; 4.310
C-H: CC(C)OC(=O)[CH]CC(=O)O + hydrogen atom, [H]; 4.161
C-H: CC(C)OC(=O)C[CH]C(=O)O + hydrogen atom, [H]; 4.149
O-H: CC(C)OC(=O)CCC([O])=O + hydrogen atom, [H]; 4.787

CC(C)OC(=O)CCCl

C-C: methyl radical, [CH3] + C[CH]OC(=O)CCCl; 3.900
C-O: isopropyl radical, C[CH]C + [O]C(=O)CCCl; 4.003
C-O: CC(C)[O] + O=[C]CCCl; 4.424
C-C: CC(C)O[C]=O + [CH2]CCl; 3.996
C-C: [CH2]C(=O)OC(C)C + [CH2]Cl; 3.674
C-Cl: [CH2]CC(=O)OC(C)C + chlorine atom, [Cl]; 3.658
C-H: [CH2]C(C)OC(=O)CCCl + hydrogen atom, [H]; 4.468
C-H: C[C](C)OC(=O)CCCl + hydrogen atom, [H]; 4.312
C-H: CC(C)OC(=O)[CH]CCl + hydrogen atom, [H]; 4.128
C-H: CC(C)OC(=O)C[CH]Cl + hydrogen atom, [H]; 4.250

CC(C)OC(=O)CCO

C-C: methyl radical, [CH3] + C[CH]OC(=O)CCO; 3.901
C-O: isopropyl radical, C[CH]C + [O]C(=O)CCO; 4.021
C-O: CC(C)[O] + O=[C]CCO; 4.455
C-C: CC(C)O[C]=O + [CH2]CO; 4.141
C-C: [CH2]C(=O)OC(C)C + [CH2]O; 3.709
C-O: [CH2]CC(=O)OC(C)C + hydroxyl radical, [OH]; 4.186
C-H: [CH2]C(C)OC(=O)CCO + hydrogen atom, [H]; 4.462
C-H: C[C](C)OC(=O)CCO + hydrogen atom, [H]; 4.312
C-H: CC(C)OC(=O)[CH]CO + hydrogen atom, [H]; 4.176
C-H: CC(C)OC(=O)C[CH]O + hydrogen atom, [H]; 4.109
O-H: CC(C)OC(=O)CC[O] + hydrogen atom, [H]; 4.675